Calculated deprotonation enthalpies (isolated molecules, 298.15 K, ±2 kJ/mol)

**Cc1cccc(CC#N)c1**

| ion formed | atom | deprotonation enthalpy (kJ/mol) |
| --- | --- | --- |
| Cc1cccc([CH-]C#N)c1 | C | 1467 |

**Cc1cccc(CC(=O)O)c1**

| ion formed | atom | deprotonation enthalpy (kJ/mol) |
| --- | --- | --- |
| Cc1cccc(CC(=O)[O-])c1 | O | 1429 |
| Cc1cccc([CH-]C(=O)O)c1 | C | 1466 |

**Cc1cccc(CO)c1**

| ion formed | atom | deprotonation enthalpy (kJ/mol) |
| --- | --- | --- |
| Cc1cccc(C[O-])c1 | O | 1547 |

**Cc1cccc(N)c1**

| ion formed | atom | deprotonation enthalpy (kJ/mol) |
| --- | --- | --- |
| Cc1cccc([NH-])c1 | N | 1538 |